Calculated reaction enthalpies from bond strengths (isolated molecules, 298.15 K, bond dissociation enthalpies in kJ/mol, from a machine-learned potential, ±2 kJ/mol)

C=C(C)c1ccc(C#CC)cc1 + hydrogen fluoride (F) → C=C(C)c1ccc(F)cc1 + propyne (C#CC)
Broken: C-C in C=C(C)c1ccc(C#CC)cc1 585.7, F-H in hydrogen fluoride (F) 570.3
Formed: C-F in C=C(C)c1ccc(F)cc1 530.3, C-H in propyne (C#CC) 558.1
ΔH = 1156.0 - 1088.4 = 67.6 kJ/mol

CS(=O)(=O)c1ccccc1Cl + water (O) → CS(=O)(=O)c1c(O)cccc1Cl + hydrogen ([H][H])
Broken: C-H in CS(=O)(=O)c1ccccc1Cl 481.2, O-H in water (O) 496.4
Formed: C-O in CS(=O)(=O)c1c(O)cccc1Cl 489.0, H-H in hydrogen ([H][H]) 435.4
ΔH = 977.6 - 924.4 = 53.2 kJ/mol